**Bonds broken and formed (computed, isolated molecules, 298.15 K, bond dissociation enthalpies in kcal/mol, ±0.5 kcal/mol)**

CSC1CCCC([N+](=O)[O-])O1 + Br -> CSC1CCCC(Br)O1 + O=[NH+][O-]: ΔH 5.9 kcal/mol
  broken: C-N in CSC1CCCC([N+](=O)[O-])O1 60.1, Br-H in Br 87.2
  formed: C-Br in CSC1CCCC(Br)O1 71.0, N-H in O=[NH+][O-] 70.4